**Bonds broken and formed (computed, isolated molecules, 298.15 K, bond dissociation enthalpies in kcal/mol, ±0.6 kcal/mol)**

CCc1ccc2c(N(C)C)c[nH]c2c1 + methane, C -> CCc1ccc2c(C)c[nH]c2c1 + dimethylamine, CNC
Broken: C-N in CCc1ccc2c(N(C)C)c[nH]c2c1 99.5, C-H in methane, C 104.7
Formed: C-C in CCc1ccc2c(C)c[nH]c2c1 110.4, N-H in dimethylamine, CNC 93.8
ΔH = 204.2 - 204.2 = 0.0 kcal/mol